# Calculated bond dissociation enthalpy by substituent (gas phase, 298.15 K, ±0.02 eV)

substituent	molecule	product	bond dissociation enthalpy (eV)
hydroxymethyl	O=C(NC(CO)c1ccccc1)c1ccccc1	O=C(NC(CO)c1ccccc1)c1[c]cccc1 + [H]	4.798
methylthio	CSC(NC(=O)c1ccccc1)c1ccccc1	CSC(NC(=O)c1[c]cccc1)c1ccccc1 + [H]	4.804
ethyl	CCC(NC(=O)c1ccccc1)c1ccccc1	CCC(NC(=O)c1[c]cccc1)c1ccccc1 + [H]	4.801
chloro	O=C(NC(Cl)c1ccccc1)c1ccccc1	O=C(NC(Cl)c1ccccc1)c1[c]cccc1 + [H]	4.797
mercapto	O=C(NC(S)c1ccccc1)c1ccccc1	O=C(NC(S)c1ccccc1)c1[c]cccc1 + [H]	4.811
bromo	O=C(NC(Br)c1ccccc1)c1ccccc1	O=C(NC(Br)c1ccccc1)c1[c]cccc1 + [H]	4.805
cyano	N#CC(NC(=O)c1ccccc1)c1ccccc1	N#CC(NC(=O)c1[c]cccc1)c1ccccc1 + [H]	4.814
aminomethyl	NCC(NC(=O)c1ccccc1)c1ccccc1	NCC(NC(=O)c1[c]cccc1)c1ccccc1 + [H]	4.827

substituent	molecule	product	bond dissociation enthalpy (eV)
hydroxy	CC(O)CCl	[CH2]C(O)CCl + [H]	4.457
peroxycarboxy	CC(CCl)C(=O)OO	[CH2]C(CCl)C(=O)OO + [H]	4.452
nitro	CC(CCl)[N+](=O)[O-]	[CH2]C(CCl)[N+](=O)[O-] + [H]	4.472
isopropyl	CC(C)C(C)CCl	[CH2]C(CCl)C(C)C + [H]	4.413
amino	CC(N)CCl	[CH2]C(N)CCl + [H]	4.425
hydroxymethyl	CC(CO)CCl	[CH2]C(CO)CCl + [H]	4.431
phenyl	CC(CCl)c1ccccc1	[CH2]C(CCl)c1ccccc1 + [H]	4.409
mercapto	CC(S)CCl	[CH2]C(S)CCl + [H]	4.390

substituent	molecule	product	bond dissociation enthalpy (eV)
ethyl	CCc1ccc(C(F)(F)F)[nH]1	CCc1[c]cc(C(F)(F)F)[nH]1 + [H]	5.200
acetamido	CC(=O)Nc1ccc(C(F)(F)F)[nH]1	CC(=O)Nc1[c]cc(C(F)(F)F)[nH]1 + [H]	5.231
tert-butyl	CC(C)(C)c1ccc(C(F)(F)F)[nH]1	CC(C)(C)c1[c]cc(C(F)(F)F)[nH]1 + [H]	5.164
formyl	O=Cc1ccc(C(F)(F)F)[nH]1	O=Cc1[c]cc(C(F)(F)F)[nH]1 + [H]	5.215
dimethylamino	CN(C)c1ccc(C(F)(F)F)[nH]1	CN(C)c1[c]cc(C(F)(F)F)[nH]1 + [H]	5.207
mercapto	FC(F)(F)c1ccc(S)[nH]1	FC(F)(F)c1c[c]c(S)[nH]1 + [H]	5.230
trifluoromethyl	FC(F)(F)c1ccc(C(F)(F)F)[nH]1	FC(F)(F)c1[c]cc(C(F)(F)F)[nH]1 + [H]	5.245
acetoxy	CC(=O)Oc1ccc(C(F)(F)F)[nH]1	CC(=O)Oc1[c]cc(C(F)(F)F)[nH]1 + [H]	5.267